**Geometry, computed (isolated molecules, Å, at the energy minimum)**

35
C9H16N4O5S
H -0.712 0.230 -3.419
O -0.021 0.235 -1.455
H 0.203 -1.807 -1.587
C -0.935 -0.250 1.287
O 1.842 0.782 0.807
C 2.302 -1.431 2.074
H -0.054 -2.150 0.794
H -2.444 0.578 -0.659
H -2.452 0.627 3.332
H -0.993 -1.332 2.955
H 2.084 2.126 -1.254
N 1.963 3.554 -2.770
H 2.214 -2.507 1.955
H -3.633 -0.740 -0.502
N 0.540 2.424 -4.110
O -2.277 -0.647 0.988
H -0.954 1.576 3.271
N -1.780 -1.278 -1.262
S 1.743 -0.635 0.604
C 0.792 1.699 -3.059
H -2.009 -2.258 -1.167
C -0.368 -1.057 -1.037
O 1.266 3.573 -3.951
O 2.423 -1.245 -0.507
C 1.685 2.412 -2.213
H 0.924 -0.422 -3.158
C 0.009 -1.113 0.454
C -1.373 0.598 3.500
N -0.691 -0.404 2.683
H -1.183 0.388 4.549
H -0.792 0.801 1.017
C 0.209 0.347 -2.848
C -2.589 -0.469 -0.387
H 1.714 -1.060 2.907
H 3.348 -1.146 2.167

Structure: CN[C@@H]1OCN[C@@H](OCc2cnon2)[C@H]1S(C)(=O)=O